## Reaction energies, calculated (isolated molecules, 298.15 K, ±0.6 kcal/mol)

reaction: ΔH (kcal/mol)
- Fc1csc(S)n1 + ClCl -> Fc1nc(S)sc1Cl + Cl: -22.5
- Fc1csc(S)n1 + O[N+](=O)[O-] -> O=[N+]([O-])c1sc(S)nc1F + O: -21.0
- CC(C)BC[SiH3] + ClCl -> CC(BC[SiH3])CCl + Cl: -29.6
- CC(C)BC[SiH3] + C -> CC + CCBC[SiH3]: 2.2
- CC(C)BC[SiH3] + ClCl -> CC(C)(Cl)BC[SiH3] + Cl: -34.6
- OCc1ccc(Br)[nH]1 + Cl -> OCc1ccc(Cl)[nH]1 + Br: 1.2
- OCc1ccc(Br)[nH]1 -> O=Cc1ccc(Br)[nH]1 + [H][H]: 11.4
- OCc1ccc(Br)[nH]1 + O[N+](=O)[O-] -> O=[N+]([O-])c1cc(Br)[nH]c1CO + O: -31.4
- OCc1ccc(Br)[nH]1 + ClCl -> OCc1[nH]c(Br)cc1Cl + Cl: -27.1
- FC(F)(F)c1nccs1 + C -> Cc1nccs1 + FC(F)F: -1.6
- FC(F)(F)c1nccs1 + O[N+](=O)[O-] -> O=[N+]([O-])c1csc(C(F)(F)F)n1 + O: -23.9
- FC(F)(F)c1nccs1 + ClCl -> FC(F)(F)c1ncc(Cl)s1 + Cl: -23.6
- FC(F)(F)c1nccs1 + ClCl -> FC(F)(F)c1nc(Cl)cs1 + Cl: -27.3